Electron affinities of radicals (calculated, isolated molecules, 298.15 K, ±0.4 kcal/mol)

radical,anion,electron affinity (kcal/mol)
NC(=O)[CH]CN=O,NC(=O)[CH-]CN=O,49.0
N#C[CH]CN=O,N#C[CH-]CN=O,51.1
[NH]C(=O)CCN=O,[NH-]C(=O)CCN=O,74.7